Reaction energies, computed (gas phase, 298.15 K, machine-learned potential, ±3 kJ/mol)

{"reaction": "Nc1cccc(C(=O)NCC=O)c1 + water (O) → NCC=O + Nc1cccc(C(=O)O)c1", "delta_h_kj_per_mol": 24.7}